# Interaction energies of CCC/C=N/O and CBr (bromomethane), C···Br (calculated, isolated molecules, molecules kept rigid in the shapes that they have in contact, zero with the same shapes far apart, machine-learned potential, ±0.1 kcal/mol)

{"distance_angstrom": 3.21, "energy_kcal_per_mol": -1.7}
{"distance_angstrom": 3.41, "energy_kcal_per_mol": -3.3}
{"distance_angstrom": 3.61, "energy_kcal_per_mol": -3.7}
{"distance_angstrom": 3.81, "energy_kcal_per_mol": -3.5}
{"distance_angstrom": 4.01, "energy_kcal_per_mol": -3.1}
{"distance_angstrom": 4.31, "energy_kcal_per_mol": -2.4}
{"distance_angstrom": 4.61, "energy_kcal_per_mol": -1.8}
{"distance_angstrom": 5.11, "energy_kcal_per_mol": -1.1}
{"distance_angstrom": 5.61, "energy_kcal_per_mol": -0.7}
{"distance_angstrom": 6.61, "energy_kcal_per_mol": -0.3}
{"distance_angstrom": 7.61, "energy_kcal_per_mol": -0.2}
{"distance_angstrom": 9.61, "energy_kcal_per_mol": -0.1}